## Computed electron affinities of radicals (isolated molecules, 298.15 K, ±1.9 kJ/mol)

radical	anion	electron affinity (kJ/mol)
C=CC=C[CH]C(C)=O	C=CC=C[CH-]C(C)=O	183
[CH2]C(=O)CC=CC=C	C=CC=CCC([CH2-])=O	196